# Reaction enthalpies from bond strengths, calculated (gas phase, 298.15 K, bond dissociation enthalpies in kcal/mol, ±0.6 kcal/mol)

COc1ccc2cc(C(C)=O)oc2c1 + chlorine, ClCl -> COc1ccc2cc(C(C)=O)oc2c1Cl + hydrogen chloride, Cl: ΔH -25.1 kcal/mol
  broken: C-H in COc1ccc2cc(C(C)=O)oc2c1 115.4, Cl-Cl in chlorine, ClCl 57.8
  formed: C-Cl in COc1ccc2cc(C(C)=O)oc2c1Cl 95.3, H-Cl in hydrogen chloride, Cl 103.0